## Conformers of C=C(/C=C\CCl)[N+](=O)[O-], calculated (gas phase, atoms numbered as in the SMILES, hydrogens last, machine-learned potential, ±0.1 kcal/mol)

| conformer | shape | relative energy (kcal/mol) |
| --- | --- | --- |
| 1 | C1-C2-C3-C4 43°; C3-C4-C5-Cl6 -101°; C1-C2-N7-O8 179° | 0.00 |
| 2 | C1-C2-C3-C4 -44°; C3-C4-C5-Cl6 -132°; C1-C2-N7-O8 -177° | 1.30 |
| 3 | C1-C2-C3-C4 142°; C3-C4-C5-Cl6 -136°; C1-C2-N7-O8 153° | 2.78 |
| 4 | C1-C2-C3-C4 -149°; C3-C4-C5-Cl6 -120°; C1-C2-N7-O8 -142° | 3.95 |